# Arch cut from copper, Cu46, calculated

Root-mean-square spreads of the atoms along three axes (Å): as cut 5.5 × 3.3 × 1.2, relaxed 3.1 × 2.1 × 1.6

Energy released: 21.0 eV, error not measured

---

# Elephant cut from silicon, H70Si84, heated, 1.5 ps at each temperature

| temperature (K) | bonds left from before heating | pieces | outcome |
| --- | --- | --- | --- |
| 300 | 100% | 1 | holds its shape |
| 700 | 100% | 1 | holds its shape |
| 1100 | 100% | 1 | holds its shape |
| 1600 | 100% | 1 | holds its shape |
| 2200 | 100% | 1 | holds its shape |